Computed geometry of OCCCCCc1ccc(C(F)(F)F)cc1, C12H15F3O (isolated molecules, Å, at the energy minimum)

31
OCCCCCc1ccc(C(F)(F)F)cc1
F 3.6270 2.4363 -2.1104
C -2.2150 1.5099 2.4991
H -3.1855 -0.3794 2.2751
H 1.1601 -2.6698 -1.3824
H -1.1456 3.1155 2.1794
C 3.6462 1.1164 -2.3179
F 3.8479 0.9297 -3.6322
H -3.1831 2.0078 2.5953
H -2.0365 -2.4774 1.1755
H -2.6923 0.3833 0.7744
H -0.9012 -0.9643 2.8467
H -0.7443 1.1172 -0.7905
H -2.0598 -0.9661 -0.8157
C -1.1838 -1.5706 -0.5778
O -1.3292 2.3003 1.7110
C -2.3755 0.1785 1.7993
H -0.2560 -0.0198 1.5223
C 1.1912 -1.5880 -1.4091
C 0.0557 -0.8595 -1.0462
C 1.2763 1.1859 -1.4882
C -1.1531 -1.8841 0.9248
F 4.7318 0.6327 -1.6967
H -1.2887 -2.5069 -1.1282
C 0.1157 0.5322 -1.0883
H 1.3109 2.2647 -1.5134
C -1.0958 -0.6496 1.8184
H 3.2248 -1.5195 -2.0938
H -1.8042 1.3608 3.5025
C 2.3531 -0.9467 -1.8099
H -0.2837 -2.5141 1.1262
C 2.3927 0.4447 -1.8492

Rotational constants (GHz): 0.929, 0.242, 0.208